## Computed geometry (isolated molecules, Å, at the energy minimum)

### C/C=N/Cc1ccc(Cl)cc1, C9H10ClN

Rotational constants (GHz): 2.928, 0.365, 0.348

21
C/C=N/Cc1ccc(Cl)cc1 C9H10ClN
C 1.1341 -3.6644 0.1386
C -0.0639 0.8396 -0.3625
H -1.8358 -0.2237 -0.9263
H 1.9064 0.0910 -0.7367
H 1.2712 -3.8211 1.2090
H 1.5011 2.1065 0.3739
H -3.3827 1.4122 0.1236
C 0.8741 -0.1299 -1.0346
Cl -2.8732 3.8000 1.5658
C -1.7932 2.6638 0.8268
C -0.4253 2.8716 0.9068
H 0.8061 0.0019 -2.1171
C 1.3899 -2.2375 -0.2098
H 2.3872 -1.8396 0.0166
H 1.8455 -4.3119 -0.3750
C -2.3133 1.5559 0.1685
H 0.1225 -3.9427 -0.1419
C -1.4448 0.6488 -0.4225
N 0.5024 -1.5060 -0.7437
H -0.0402 3.7341 1.4300
C 0.4318 1.9514 0.3105

### C/C=N\Cc1ccc(Cl)cc1, C9H10ClN

Rotational constants (GHz): 4.125, 0.354, 0.328

21
C/C=N\Cc1ccc(Cl)cc1 C9H10ClN
N 0.2845 -1.3657 -1.1579
Cl 0.5012 5.1133 0.6654
C -0.4762 2.7060 1.4026
H -1.2424 0.7912 1.9587
H 1.3250 0.8285 -1.4527
C -0.4712 -3.6090 -0.4214
H -0.9836 3.2388 2.1928
C -0.1083 -0.8556 0.1454
H -0.5001 -4.6002 -0.8645
C 0.9798 2.7344 -0.5242
H 0.4056 -2.9635 -2.3599
C 0.0372 0.6425 0.2398
H 1.5954 3.2911 -1.2151
H -1.1436 -1.1281 0.3756
C 0.8323 1.3571 -0.6509
C 0.3248 3.3968 0.5032
H 0.5112 -1.3223 0.9200
C 0.1059 -2.6057 -1.3783
H 0.1216 -3.6526 0.4933
H -1.4853 -3.3286 -0.1334
C -0.6140 1.3316 1.2617

### CC(=O)/C=C/C=C\C=C\NC(C)=O, C10H13NO2

Rotational constants (GHz): 2.234, 0.203, 0.187

26
CC(=O)/C=C/C=C\C=C\NC(C)=O C10H13NO2
H 2.0344 -1.3033 2.0076
C 0.7381 -2.2141 0.6811
H -1.1143 -2.2001 -1.1666
C -1.4650 -0.1591 -1.4633
O -0.7227 3.9490 -0.5994
H 2.8000 -3.1969 4.2219
H 4.0511 -3.8962 3.1968
C 2.2834 -3.3397 2.1679
H 3.7747 -2.1395 3.1927
H -0.4875 1.5019 -0.4282
N 1.7206 -2.1911 1.6570
H -3.3702 4.5596 -2.0924
C 3.2994 -3.1161 3.2571
H 0.4620 -3.2125 0.3736
O 1.9587 -4.4420 1.7804
C -0.8386 -1.1973 -0.8612
H -2.5902 2.0614 -2.5639
H -2.0826 4.6155 -3.2835
C 0.1782 -1.1100 0.1574
H -2.2083 -0.3795 -2.2194
H -2.0164 5.6978 -1.8705
C -1.2192 1.2320 -1.1803
C -1.8468 2.2496 -1.7981
H 0.4986 -0.1351 0.5042
C -1.5399 3.6564 -1.4525
C -2.2975 4.7094 -2.2185